Computed tautomers (isolated molecules, 298.15 K, machine-learned potential, ±0.4 kcal/mol)

tautomer A,tautomer B,ΔH (A to B) (kcal/mol),ΔG (A to B) (kcal/mol)
CC(=O)C=CNCN,CC(=O)CC=NCN,7.9,7.6
C=C(O)C=CNCN,CC(=O)CC=NCN,-11.1,-12.1
CC(O)=CC=NCN,CC(=O)CC=NCN,3.6,2.1
C=C(O)CC=NCN,CC(=O)CC=NCN,-9.8,-10.9